# Conformers of O=C(O)C(=O)C(=O)CCl, computed (gas phase, atoms numbered as in the SMILES, hydrogens last, ±0.1 kcal/mol)

conformer	shape	ΔE (kcal/mol)
1	O1-C2-O3-H10 -178°; O1-C2-C4-O5 173°; C2-C4-C6-O7 125°; C4-C6-C8-Cl9 -38°; hydrogen bond O3-H···O5 2.10 Å	0.00
2	O1-C2-O3-H10 177°; O1-C2-C4-O5 -172°; C2-C4-C6-O7 64°; C4-C6-C8-Cl9 46°; hydrogen bond O3-H···O5 2.11 Å	0.97
3	O1-C2-O3-H10 0°; O1-C2-C4-O5 135°; C2-C4-C6-O7 -38°; C4-C6-C8-Cl9 -64°	1.34
4	O1-C2-O3-H10 -1°; O1-C2-C4-O5 -104°; C2-C4-C6-O7 16°; C4-C6-C8-Cl9 -178°	1.66
5	O1-C2-O3-H10 -1°; O1-C2-C4-O5 -54°; C2-C4-C6-O7 -23°; C4-C6-C8-Cl9 -69°	1.75